## Enthalpies of homolysis, calculated (isolated molecules, 298.15 K, some bonds left out, machine-learned potential, ±0.02 eV)

### COC(=O)CC(C)CO

bond	radicals formed	enthalpy of homolysis (eV)
O-H	COC(=O)CC(C)C[O] + hydrogen atom, [H]	4.560
C-H	[CH2]C(CO)CC(=O)OC + hydrogen atom, [H]	4.421
C-O	methoxy radical, C[O] + CC(CO)C[C]=O	4.390
C-H	COC(=O)C[C](C)CO + hydrogen atom, [H]	4.205
C-O	[CH2]C(C)CC(=O)OC + hydroxyl radical, [OH]	4.150
C-C	CO[C]=O + [CH2]C(C)CO	4.128
C-H	COC(=O)[CH]C(C)CO + hydrogen atom, [H]	4.087
C-H	COC(=O)CC(C)[CH]O + hydrogen atom, [H]	4.043
C-C	COC(=O)C[CH]CO + methyl radical, [CH3]	3.851
C-O	methyl radical, [CH3] + CC(CO)CC([O])=O	3.826
C-C	C[CH]CC(=O)OC + [CH2]O	3.769
C-C	[CH2]C(=O)OC + C[CH]CO	3.748

### COc1ccc(C=C=CCC(C)=O)cc1

bond	radicals formed	enthalpy of homolysis (eV)
C-H	COc1c[c]c(C=C=CCC(C)=O)cc1 + hydrogen atom, [H]	4.892
C-H	COc1[c]cc(C=C=CCC(C)=O)cc1 + hydrogen atom, [H]	4.886
C-O	methoxy radical, C[O] + CC(=O)CC=C=Cc1cc[c]cc1	4.420
C-H	[CH2]Oc1ccc(C=C=CCC(C)=O)cc1 + hydrogen atom, [H]	4.227
C-H	[CH2]C(=O)CC=C=Cc1ccc(OC)cc1 + hydrogen atom, [H]	4.184
C-C	COc1cc[c]cc1 + [CH]=C=CCC(C)=O	4.183
C-H	COc1ccc([C]=C=CCC(C)=O)cc1 + hydrogen atom, [H]	3.714
C-C	COc1ccc(C=C=CC[C]=O)cc1 + methyl radical, [CH3]	3.657
C-H	COc1ccc(C=C=[C]CC(C)=O)cc1 + hydrogen atom, [H]	3.544
C-H	COc1ccc(C=C=C[CH]C(C)=O)cc1 + hydrogen atom, [H]	3.525
C-C	[CH2]C=C=Cc1ccc(OC)cc1 + acetyl radical, C[C]=O	3.064
C-C	[CH]=C=Cc1ccc(OC)cc1 + [CH2]C(C)=O	2.908
C-O	methyl radical, [CH3] + CC(=O)CC=C=Cc1ccc([O])cc1	2.659

### O=C(COc1ccccc1)OO

bond	radicals formed	enthalpy of homolysis (eV)
C-H	O=C(COc1cc[c]cc1)OO + hydrogen atom, [H]	4.936
C-H	O=C(COc1c[c]ccc1)OO + hydrogen atom, [H]	4.893
C-H	O=C(COc1[c]cccc1)OO + hydrogen atom, [H]	4.870
C-O	[O]CC(=O)OO + phenyl radical, [c]1ccccc1	4.436
O-H	[O]OC(=O)COc1ccccc1 + hydrogen atom, [H]	4.187
C-H	O=C([CH]Oc1ccccc1)OO + hydrogen atom, [H]	3.834
C-O	O=[C]COc1ccccc1 + [O]O	3.494
C-O	[CH2]C(=O)OO + phenoxy radical, [O]c1ccccc1	2.532
O-O	[O]C(=O)COc1ccccc1 + hydroxyl radical, [OH]	1.991

### CN(C)c1cccc(OCC2CC2)c1

bond	radicals formed	enthalpy of homolysis (eV)
C-H	CN(C)c1cc[c]c(OCC2CC2)c1 + hydrogen atom, [H]	4.924
C-H	CN(C)c1[c]ccc(OCC2CC2)c1 + hydrogen atom, [H]	4.860
C-H	CN(C)c1c[c]cc(OCC2CC2)c1 + hydrogen atom, [H]	4.857
C-H	CN(C)c1[c]c(OCC2CC2)ccc1 + hydrogen atom, [H]	4.827
C-H	CN(C)c1cccc(OCC2[CH]C2)c1 + hydrogen atom, [H]	4.720
C-H	CN(C)c1cccc(OC[C]2CC2)c1 + hydrogen atom, [H]	4.671
C-O	CN(C)c1c[c]ccc1 + [O]CC1CC1	4.390
C-C	[CH2]Oc1cccc(N(C)C)c1 + [CH]1CC1	4.199
C-H	CN(C)c1cccc(O[CH]C2CC2)c1 + hydrogen atom, [H]	4.091
C-N	C[N]C + [c]1cccc(OCC2CC2)c1	4.091
C-H	[CH2]N(C)c1cccc(OCC2CC2)c1 + hydrogen atom, [H]	3.913
C-N	methyl radical, [CH3] + C[N]c1cccc(OCC2CC2)c1	3.002
C-O	CN(C)c1cccc([O])c1 + [CH2]C1CC1	2.762